# Conformers of C#CC[C@@H](O)/C=C/c1ccc(C)cc1, computed (isolated molecules, atoms numbered as in the SMILES, hydrogens last, ±0.004 eV)

conformer  shape                                                                    ΔE (eV)
1          C2-C3-C4-O5 59°; C3-C4-O5-H19 -54°; C3-C4-C6-C7 -120°; C6-C7-C8-C9 170°  0.000
2          C2-C3-C4-O5 57°; C3-C4-O5-H19 -51°; C3-C4-C6-C7 110°; C6-C7-C8-C9 172°   0.008
3          C2-C3-C4-O5 -60°; C3-C4-O5-H19 57°; C3-C4-C6-C7 -132°; C6-C7-C8-C9 163°  0.014
4          C2-C3-C4-O5 174°; C3-C4-O5-H19 172°; C3-C4-C6-C7 121°; C6-C7-C8-C9 174°  0.014
5          C2-C3-C4-O5 -60°; C3-C4-O5-H19 56°; C3-C4-C6-C7 119°; C6-C7-C8-C9 13°    0.026